Calculated forces (hartree/bohr, ±0.00018) and positions (bohr), distorted molecules. Atoms in the order of the SMILES, hydrogens last

## CC(=O)[C@H]1C=CCC[C@H]1C(C)=O

Energy above the relaxed shape: 0.0628 hartree

C1: force (0.0509, -0.0198, -0.0170); at (-2.564, 5.023, 2.451)
C2: force (-0.0555, 0.0231, -0.0059); at (-0.683, 2.811, 1.737)
O3: force (0.0109, 0.0020, 0.0024); at (1.350, 2.517, 2.676)
C4: force (0.1496, -0.0249, -0.0226); at (-1.875, 0.982, -0.198)
C5: force (-0.0025, 0.0392, -0.0370); at (-1.536, 1.922, -2.846)
C6: force (-0.0917, 0.0525, 0.0513); at (0.231, 1.153, -4.672)
C7: force (0.0715, -0.0860, -0.0067); at (1.862, -0.869, -4.197)
C8: force (-0.0235, 0.1011, -0.0022); at (2.339, -1.617, -1.382)
C9: force (-0.0761, -0.0207, 0.0243); at (-0.122, -1.561, -0.027)
C10: force (-0.0164, 0.0184, 0.0107); at (-0.272, -2.527, 2.730)
C11: force (0.0011, -0.0029, 0.0033); at (1.779, -4.362, 3.521)
O12: force (0.0330, -0.0175, -0.0195); at (-2.052, -1.836, 4.090)
H13: force (-0.0025, 0.0058, -0.0088); at (-3.494, 5.710, 0.787)
H14: force (-0.0045, 0.0072, 0.0050); at (-1.431, 6.441, 3.376)
H15: force (-0.0183, -0.0085, 0.0208); at (-3.927, 4.183, 3.622)
H16: force (-0.0766, -0.0157, 0.0199); at (-3.666, 0.579, 0.176)
H17: force (0.0283, -0.0307, -0.0062); at (-2.901, 3.613, -3.195)
H18: force (0.0038, 0.0029, -0.0074); at (0.079, 2.031, -6.487)
H19: force (0.0098, 0.0380, 0.0160); at (1.234, -2.762, -5.233)
H20: force (-0.0187, -0.0057, 0.0017); at (3.802, -0.451, -4.981)
H21: force (0.0264, -0.0499, 0.0048); at (3.272, -3.288, -1.291)
H22: force (-0.0028, -0.0233, -0.0211); at (3.420, -0.046, -0.354)
H23: force (0.0129, 0.0069, -0.0024); at (-1.462, -3.006, -0.850)
H24: force (-0.0150, -0.0107, 0.0081); at (3.629, -3.357, 3.289)
H25: force (0.0049, 0.0134, -0.0148); at (1.460, -5.178, 5.439)
H26: force (0.0010, 0.0059, 0.0033); at (1.792, -5.950, 2.170)

## CS/N=C\C=C\CN

Energy above the relaxed shape: 0.2858 hartree

C1: force (0.0235, -0.0906, 0.0304); at (-0.833, 1.438, -7.709)
S2: force (-0.0075, 0.0196, -0.0391); at (-1.197, 0.941, -4.127)
N3: force (-0.0315, 0.0053, -0.0252); at (1.777, -0.154, -3.565)
C4: force (0.0764, -0.0037, 0.0593); at (2.114, -0.850, -1.310)
C5: force (-0.0096, -0.0178, 0.0181); at (0.684, -0.451, 1.097)
C6: force (-0.2760, 0.1492, -0.1280); at (1.765, -1.261, 3.580)
C7: force (0.0712, -0.0773, 0.1099); at (0.110, -0.558, 5.574)
N8: force (-0.0594, -0.6476, 0.0909); at (-2.193, 0.374, 5.377)
H9: force (0.0062, 0.0618, 0.0052); at (-0.577, -0.800, -8.261)
H10: force (0.0030, -0.0028, 0.0001); at (0.757, 2.651, -8.115)
H11: force (-0.0276, 0.0158, -0.0016); at (-2.484, 1.923, -8.686)
H12: force (-0.0444, 0.0000, 0.0022); at (4.282, -1.345, -1.049)
H13: force (0.0601, -0.0242, 0.0212); at (-1.425, 0.441, 0.706)
H14: force (0.2334, -0.0953, -0.0096); at (3.301, -1.853, 3.329)
H15: force (0.0407, 0.0208, 0.0116); at (0.776, 0.596, 7.061)
H16: force (-0.0098, 0.0179, -0.0176); at (0.137, -2.350, 6.877)
H17: force (0.0306, 0.0515, 0.0360); at (-3.393, -0.943, 4.213)
H18: force (-0.0793, 0.6173, -0.1640); at (-2.364, 1.700, 5.033)

## C=CC/C(=N/O)C1CC1

Energy above the relaxed shape: 0.0100 hartree

C1: force (0.0278, 0.0345, 0.0057); at (-1.904, -3.078, 3.746)
C2: force (-0.0405, -0.1038, -0.0654); at (0.057, -1.429, 3.297)
C3: force (-0.0015, 0.0128, 0.0153); at (1.757, -1.892, 0.978)
C4: force (0.0014, -0.0011, -0.0008); at (2.032, 0.445, -0.622)
N5: force (0.0003, -0.0001, -0.0004); at (4.215, 1.490, -0.485)
O6: force (0.0005, 0.0009, 0.0000); at (4.365, 3.686, -1.981)
C7: force (0.0002, 0.0001, -0.0005); at (-0.039, 1.410, -2.227)
C8: force (-0.0003, 0.0001, 0.0005); at (-2.536, 2.210, -1.079)
C9: force (0.0002, 0.0000, -0.0001); at (-2.404, -0.109, -2.683)
H10: force (0.0037, 0.0026, -0.0015); at (-2.365, -4.673, 2.551)
H11: force (-0.0026, -0.0021, 0.0008); at (-3.061, -2.781, 5.400)
H12: force (0.0145, 0.0552, 0.0436); at (0.443, 0.027, 4.433)
H13: force (-0.0035, 0.0011, 0.0045); at (1.100, -3.466, -0.182)
H14: force (0.0006, -0.0002, -0.0012); at (3.645, -2.355, 1.662)
H15: force (-0.0005, 0.0000, -0.0001); at (6.087, 4.187, -1.720)
H16: force (-0.0002, -0.0001, 0.0001); at (0.604, 2.571, -3.772)
H17: force (0.0000, 0.0002, -0.0002); at (-3.396, 3.889, -1.851)
H18: force (-0.0001, 0.0000, -0.0003); at (-2.780, 1.942, 0.927)
H19: force (0.0000, 0.0000, -0.0001); at (-3.195, -0.040, -4.561)
H20: force (-0.0001, -0.0001, 0.0003); at (-2.587, -1.904, -1.735)